Electron affinities of radicals, computed (gas phase, 298.15 K, machine-learned potential, ±0.6 kcal/mol)

radical	anion	electron affinity (kcal/mol)
[C]#CCc1cccc(C(=O)OO)c1	[C-]#CCc1cccc(C(=O)OO)c1	78.2
C#CCc1cccc(C(=O)O[O])c1	C#CCc1cccc(C(=O)O[O-])c1	56.2
[C]#CCc1cccc(C(F)F)c1	[C-]#CCc1cccc(C(F)F)c1	77.1
[C]#CCc1cccc(CCN)c1	[C-]#CCc1cccc(CCN)c1	73.8
C#CCc1cccc(CC[NH])c1	C#CCc1cccc(CC[NH-])c1	24.2
[C]#CCc1cccc(OS(C)(=O)=O)c1	[C-]#CCc1cccc(OS(C)(=O)=O)c1	81.8
C#CCc1cccc(OS([CH2])(=O)=O)c1	C#CCc1cccc(OS([CH2-])(=O)=O)c1	64.3